**Enthalpies of homolysis (computed, isolated molecules, 298.15 K, machine-learned potential, ±0.5 kcal/mol)**

**COC(=O)C(O)C(=O)OCCN**

bond: radicals formed; enthalpy of homolysis (kcal/mol)
O-H: COC(=O)C([O])C(=O)OCCN + [H]; 110.4
N-H: COC(=O)C(O)C(=O)OCC[NH] + [H]; 101.4
C-H: [CH2]OC(=O)C(O)C(=O)OCCN + [H]; 99.5
C-O: COC(=O)C(O)[C]=O + NCC[O]; 99.5
C-O: C[O] + NCCOC(=O)C(O)[C]=O; 98.8
C-H: COC(=O)C(O)C(=O)O[CH]CN + [H]; 98.4
C-O: COC(=O)C(O)C([O])=O + [CH2]CN; 91.7
C-H: COC(=O)C(O)C(=O)OC[CH]N + [H]; 89.1
C-O: COC(=O)[CH]C(=O)OCCN + [OH]; 89.0
C-O: [CH3] + NCCOC(=O)C(O)C([O])=O; 87.8
C-N: [CH2]COC(=O)C(O)C(=O)OC + [NH2]; 87.2
C-C: [CH2]OC(=O)C(O)C(=O)OC + [CH2]N; 83.5
C-H: COC(=O)[C](O)C(=O)OCCN + [H]; 82.2
C-C: CO[C]=O + NCCOC(=O)[CH]O; 74.4
C-C: COC(=O)[CH]O + NCCO[C]=O; 73.9

**C=Cc1ccccc1C#N**

C-C: C=Cc1[c]cccc1 + [C]#N; 133.2
C-C: [CH]=C + N#Cc1[c]cccc1; 117.7
C-H: C=Cc1ccc[c]c1C#N + [H]; 114.4
C-H: C=Cc1cc[c]cc1C#N + [H]; 113.7
C-H: C=Cc1c[c]ccc1C#N + [H]; 113.0
C-H: C=Cc1[c]cccc1C#N + [H]; 112.6
C-H: [CH]=Cc1ccccc1C#N + [H]; 110.8
C-H: C=[C]c1ccccc1C#N + [H]; 102.8

**CCc1cnccc1N(C)C**

C-H: CCc1cnc[c]c1N(C)C + [H]; 112.3
C-H: CCc1cn[c]cc1N(C)C + [H]; 107.1
C-H: CCc1[c]nccc1N(C)C + [H]; 106.0
C-H: [CH2]Cc1cnccc1N(C)C + [H]; 101.0
C-C: [CH2]C + CN(C)c1[c]cncc1; 97.7
C-N: CCc1[c]ccnc1 + C[N]C; 92.7
C-H: [CH2]N(C)c1ccncc1CC + [H]; 91.4
C-H: C[CH]c1cnccc1N(C)C + [H]; 86.5
C-C: [CH3] + [CH2]c1cnccc1N(C)C; 76.0
C-N: CCc1cnccc1[N]C + [CH3]; 69.5

**O=CCc1c[nH]c(F)n1**

C-F: O=CCc1c[nH][c]n1 + [F]; 129.4
C-H: O=CCc1[c][nH]c(F)n1 + [H]; 121.4
C-C: [CH2]C=O + Fc1n[c]c[nH]1; 103.3
C-H: O=[C]Cc1c[nH]c(F)n1 + [H]; 89.9
N-H: O=CCC1=C[N]C(F)=N1 + [H]; 89.7
C-H: O=C[CH]c1c[nH]c(F)n1 + [H]; 80.0
C-C: [CH]=O + [CH2]c1c[nH]c(F)n1; 72.1

**CSCOc1cccc(C(N)=O)c1**

C-H: CSCOc1c[c]cc(C(N)=O)c1 + [H]; 112.9
C-H: CSCOc1[c]ccc(C(N)=O)c1 + [H]; 112.6
C-H: CSCOc1cc[c]c(C(N)=O)c1 + [H]; 111.9
N-H: CSCOc1cccc(C([NH])=O)c1 + [H]; 110.5
C-H: CSCOc1[c]c(C(N)=O)ccc1 + [H]; 109.4
C-C: CSCOc1c[c]ccc1 + N[C]=O; 100.8
C-O: CSC[O] + NC(=O)c1c[c]ccc1; 100.3
C-N: CSCOc1cccc([C]=O)c1 + [NH2]; 98.1
C-H: [CH2]SCOc1cccc(C(N)=O)c1 + [H]; 94.9
C-H: CS[CH]Oc1cccc(C(N)=O)c1 + [H]; 93.6
C-S: [CH3] + NC(=O)c1cccc(OC[S])c1; 74.1
C-S: C[S] + [CH2]Oc1cccc(C(N)=O)c1; 71.4
C-O: [CH2]SC + NC(=O)c1cccc([O])c1; 60.2

**O=C(O)N1CCC(C(F)(F)F)CC1=O**

C-F: O=C(O)N1CCC([C](F)F)CC1=O + [F]; 127.4
C-O: O=[C]N1CCC(C(F)(F)F)CC1=O + [OH]; 113.3
O-H: [O]C(=O)N1CCC(C(F)(F)F)CC1=O + [H]; 113.0
C-N: O=[C]O + O=C1CC(C(F)(F)F)CC[N]1; 104.6
C-H: O=C(O)N1C[CH]C(C(F)(F)F)CC1=O + [H]; 100.0
C-H: O=C(O)N1CC[C](C(F)(F)F)CC1=O + [H]; 99.1
C-C: O=C(O)N1CC[CH]CC1=O + F[C](F)F; 97.4
C-H: O=C(O)N1[CH]CC(C(F)(F)F)CC1=O + [H]; 95.8
C-H: O=C(O)N1CCC(C(F)(F)F)[CH]C1=O + [H]; 94.1

**CC(C)C(N)C(=O)NCc1ccccc1**

C-H: CC(C)C(N)C(=O)NCc1cc[c]cc1 + [H]; 112.7
C-H: CC(C)C(N)C(=O)NCc1c[c]ccc1 + [H]; 112.5
C-H: CC(C)C(N)C(=O)NCc1[c]cccc1 + [H]; 112.5
N-H: CC(C)C(N)C(=O)[N]Cc1ccccc1 + [H]; 108.5
C-H: [CH2]C(C)C(N)C(=O)NCc1ccccc1 + [H]; 100.7
N-H: CC(C)C([NH])C(=O)NCc1ccccc1 + [H]; 100.0
C-N: CC(C)C(N)[C]=O + [NH]Cc1ccccc1; 98.9
C-H: C[C](C)C(N)C(=O)NCc1ccccc1 + [H]; 95.8
C-C: [CH2]NC(=O)C(N)C(C)C + [c]1ccccc1; 95.8
C-C: [CH3] + C[CH]C(N)C(=O)NCc1ccccc1; 87.9
C-H: CC(C)[C](N)C(=O)NCc1ccccc1 + [H]; 86.2
C-N: CC(C)C(N)C([NH])=O + [CH2]c1ccccc1; 85.8
C-C: CC(C)[CH]N + O=[C]NCc1ccccc1; 83.7
C-H: CC(C)C(N)C(=O)N[CH]c1ccccc1 + [H]; 83.3
C-N: CC(C)[CH]C(=O)NCc1ccccc1 + [NH2]; 83.1
C-C: C[CH]C + N[CH]C(=O)NCc1ccccc1; 76.4

**CC(C)(C)CC(=O)NCC(N)=O**

N-H: CC(C)(C)CC(=O)NCC([NH])=O + [H]; 114.1
N-H: CC(C)(C)CC(=O)[N]CC(N)=O + [H]; 108.9
C-H: [CH2]C(C)(C)CC(=O)NCC(N)=O + [H]; 102.4
C-N: CC(C)(C)CC(=O)NC[C]=O + [NH2]; 102.3
C-N: CC(C)(C)C[C]=O + [NH]CC(N)=O; 96.0
C-H: CC(C)(C)[CH]C(=O)NCC(N)=O + [H]; 95.3
C-N: CC(C)(C)CC([NH])=O + [CH2]C(N)=O; 94.8
C-C: [CH2]C(C)(C)C + NC(=O)CN[C]=O; 89.7
C-C: [CH3] + C[C](C)CC(=O)NCC(N)=O; 87.2
C-H: CC(C)(C)CC(=O)N[CH]C(N)=O + [H]; 85.1
C-C: C[C](C)C + [CH2]C(=O)NCC(N)=O; 83.5
C-C: [CH2]NC(=O)CC(C)(C)C + N[C]=O; 82.8